**Isomers (calculated, gas phase, 298.15 K, machine-learned potential, ±1.2 kJ/mol)**

C15H20N6O3

isomer: enthalpy above the lowest of these (kJ/mol)
CC(C)(C)[C@@H]1c2ncc(OC(=O)n3nccn3)nc2CC[C@H]1NO: 0.0
CC(C)(C)[C@@H]1c2ncc(OC(=O)n3nccn3)nc2CC[C@@H]1NO: 10.6

C19H28N4O

CC(=O)[C@@H](Nc1cncc2c1CCC2)C1C[C@@H]2NCCCN[C@H]2C1: 0.0
CC(=O)[C@@H](Nc1cncc2c1CCC2)[C@H]1C[C@@H]2NCCCN[C@@H]2C1: 0.6
CC(=O)[C@@H](Nc1cncc2c1CCC2)[C@@H]1C[C@@H]2NCCCN[C@@H]2C1: 1.6
CC(=O)[C@@H](Nc1cncc2c1CCC2)C1C[C@H]2NCCCN[C@@H]2C1: 2.4

C6H11BO4

C=C[C@@H](CO)O/C=C/B(O)O: 0.0
C=C[C@@H](CO)O/C=C\B(O)O: 1.1

C10H16O4

COC(=O)[C@@H]1CCCC[C@H]1C(=O)OC: 0.0
COC(=O)[C@H]1CCCC[C@H]1C(=O)OC: 7.4